Conformers, computed (gas phase, atoms numbered as in the SMILES, hydrogens last, ±0.4 kJ/mol):

**CO/C=C\C(=O)C[Si](C)(C)C**

conformer  shape                                                                       relative energy (kJ/mol)
1          C1-O2-C3-C4 -180°; C3-C4-C5-O6 177°; C4-C5-C7-Si8 95°; C5-C7-Si8-C9 70°     0.00
2          C1-O2-C3-C4 -175°; C3-C4-C5-O6 179°; C4-C5-C7-Si8 94°; C5-C7-Si8-C9 -58°    0.05
3          C1-O2-C3-C4 -178°; C3-C4-C5-O6 -179°; C4-C5-C7-Si8 178°; C5-C7-Si8-C9 -61°  9.49

**CO/C=C/C(=O)Cc1ccc(C#N)cc1**

conformer  shape                                                                 relative energy (kJ/mol)
1          C1-O2-C3-C4 0°; C3-C4-C5-O6 -1°; C4-C5-C7-C8 69°; C5-C7-C8-C9 63°     0.00
2          C1-O2-C3-C4 -1°; C3-C4-C5-O6 -3°; C4-C5-C7-C8 67°; C5-C7-C8-C9 60°    0.05
3          C1-O2-C3-C4 0°; C3-C4-C5-O6 176°; C4-C5-C7-C8 82°; C5-C7-C8-C9 -127°  1.05
4          C1-O2-C3-C4 0°; C3-C4-C5-O6 -2°; C4-C5-C7-C8 -175°; C5-C7-C8-C9 108°  2.63

**CO/C=C\C(=O)Cc1ccc(C#N)cc1**

conformer  shape                                                                    relative energy (kJ/mol)
1          C1-O2-C3-C4 -168°; C3-C4-C5-O6 -179°; C4-C5-C7-C8 76°; C5-C7-C8-C9 46°   0.00
2          C1-O2-C3-C4 163°; C3-C4-C5-O6 180°; C4-C5-C7-C8 -75°; C5-C7-C8-C9 -45°   0.04
3          C1-O2-C3-C4 -171°; C3-C4-C5-O6 -180°; C4-C5-C7-C8 77°; C5-C7-C8-C9 46°   0.08
4          C1-O2-C3-C4 177°; C3-C4-C5-O6 -178°; C4-C5-C7-C8 -180°; C5-C7-C8-C9 89°  3.54